Bond strengths of CC(=O)OCC(=O)CCO, calculated (gas phase, 298.15 K, machine-learned potential, ±2 kJ/mol)

bond	radicals formed	bond dissociation enthalpy (kJ/mol)
C-C	[CH3] (methyl radical) + O=[C]OCC(=O)CCO	409.1
C-O	C[C]=O (acetyl radical) + [O]CC(=O)CCO	422.0
C-O	CC([O])=O + [CH2]C(=O)CCO	345.3
C-C	[CH2]OC(C)=O + O=[C]CCO	351.7
C-C	CC(=O)OC[C]=O + [CH2]CO	369.4
C-C	[CH2]C(=O)COC(C)=O + [CH2]O	354.0
C-O	[CH2]CC(=O)COC(C)=O + [OH] (hydroxyl radical)	407.0
C-H	[CH2]C(=O)OCC(=O)CCO + [H] (hydrogen atom)	413.5
C-H	CC(=O)O[CH]C(=O)CCO + [H] (hydrogen atom)	383.2
C-H	CC(=O)OCC(=O)[CH]CO + [H] (hydrogen atom)	398.8
C-H	CC(=O)OCC(=O)C[CH]O + [H] (hydrogen atom)	403.3
O-H	CC(=O)OCC(=O)CC[O] + [H] (hydrogen atom)	454.0